Car of single atoms of C, H, N and O, C8H4N6O7, computed

Start (Å):
C (-4.44, -0.07, 0.03); N (-1.92, 0.05, 0.15); C (-0.54, -0.01, -0.03); H (0.73, 0.03, 0.00); C (2.19, -0.05, 0.04); C (3.43, -0.11, 0.01); O (4.40, 0.29, 0.04); O (4.49, 1.70, 0.01); N (3.35, 1.81, 0.05); H (2.21, 1.95, 0.01); C (1.60, 3.13, 0.01); N (0.61, 3.59, 0.05); C (-0.74, 3.56, 0.03); N (-1.92, 3.32, -0.09); C (-2.42, 2.11, -0.07); N (-3.73, 1.81, 0.05); O (-4.55, 1.35, 0.09); C (-1.36, -1.31, 0.10); O (-4.03, -1.34, 0.04); H (-3.24, -2.56, 0.02); N (-2.10, -2.53, 0.04); H (3.84, -1.32, 0.16); O (1.40, -1.33, -0.11); O (2.10, -2.40, 0.12); O (3.26, -2.52, 0.04)

Relaxed: C2H2N2, CNO2, C2N2, CO2 (carbon dioxide), CHN and 2 other small pieces
Energy released: 1027 kcal/mol, ±2%

Relaxed positions (Å):
C -4.91 -2.58 0.75
N -1.80 -0.74 -2.09
C -0.52 -0.52 -2.19
H 0.15 -0.01 -2.87
C 2.65 1.94 -0.85
C 4.82 0.22 -1.38
O 5.57 -0.62 -1.34
O 4.29 2.10 0.77
N 3.26 2.45 0.14
H 2.34 5.83 1.86
C 1.43 5.28 1.83
N 0.44 4.69 1.78
C -0.55 1.78 0.66
N -1.57 1.25 0.94
C -2.67 0.58 1.19
N -3.63 -0.02 1.44
O -5.96 -2.18 1.02
C -0.91 -1.25 -1.10
O -3.86 -2.99 0.47
H -1.64 -2.21 0.36
N -0.76 -1.85 0.00
H 0.80 -1.71 0.63
O 1.83 1.89 -1.69
O 2.07 -0.79 -0.32
O 1.74 -1.40 0.81

Heated to 2200 K, 1.5 ps at each temperature: C2N2, CO2 (carbon dioxide), 3 CHN, HO2, 2 CO (carbon monoxide) and NO

* * *

Cube of single atoms of C, C19

Start (Å):
C -0.02 0.10 -0.02
C 1.46 -0.10 0.01
C 2.93 -0.09 -0.06
C 3.05 1.23 -0.01
C 3.03 2.76 -0.01
C 1.99 3.06 -0.04
C 0.42 3.11 -0.15
C 0.06 2.03 0.03
C -0.04 -0.02 2.09
C 2.12 0.00 3.16
C 3.12 0.56 3.07
C 2.97 1.94 3.10
C 2.64 3.19 3.03
C 1.25 3.00 3.05
C -0.06 2.82 3.04
C 0.03 1.43 3.02
C 3.07 0.02 1.58
C 3.13 3.23 1.57
C -0.11 3.13 1.56

Relaxed: C19
Energy released: 2951 kJ/mol, ±2%

Relaxed positions (Å):
C (0.19, 0.69, -0.33); C (1.57, 0.51, -0.33); C (2.63, -0.01, 0.38); C (2.70, 1.35, -0.09); C (2.87, 2.66, 0.35); C (1.72, 3.45, 0.11); C (0.52, 3.65, 0.37); C (-0.40, 1.53, 0.36); C (0.69, 0.12, 3.16); C (2.00, -0.27, 2.86); C (3.19, 0.55, 2.76); C (3.42, 1.88, 2.73); C (2.54, 3.06, 2.77); C (1.23, 3.30, 2.86); C (0.12, 2.52, 2.47); C (0.12, 1.21, 3.03); C (2.78, -0.39, 1.75); C (3.44, 2.87, 1.68); C (-0.30, 2.70, 1.12)

* * *

Star of single atoms of Al, Cl and H, Al9H7Cl4

Start (Å):
Al (-0.44, 3.97, 0.01); Al (-1.07, 2.47, -0.00); H (-1.52, 0.94, 0.04); Cl (-1.95, -0.53, -0.05); Al (-2.41, -1.96, -0.04); Al (-2.93, -3.53, 0.05); Al (-1.41, -3.03, 0.06); Cl (-0.18, -2.16, 0.10); Al (0.97, -1.22, -0.00); H (2.48, -0.56, -0.04); Cl (3.71, 0.51, -0.05); H (4.94, 1.54, 0.04); Al (2.39, 1.68, 0.06); Cl (0.78, 1.64, -0.06); H (-2.35, 1.75, 0.07); Al (-3.97, 1.72, -0.07); H (-3.64, 0.66, 0.05); Al (1.49, -3.11, 0.03); H (2.61, -3.99, -0.07); H (2.60, -2.02, 0.06)

Relaxed: Al5H3Cl2, Al2H2, Al2HCl and HCl
Energy released: 2203 kcal/mol, ±2%

Heated to 2200 K, 1.5 ps at each temperature: Al7H4Cl2, AlH2, AlCl and HCl (hydrogen chloride)